**Conformers, calculated (gas phase, atoms numbered as in the SMILES, hydrogens last, ±0.004 eV)**

CCCS(=O)(=O)NCC(F)(F)F

conformer: shape, ΔE (eV)
1: C1-C2-C3-S4 -179°; C2-C3-S4-O5 -65°; C3-S4-N7-C8 99°; S4-N7-C8-C9 -118°; N7-C8-C9-F10 61°, 0.000
2: C1-C2-C3-S4 179°; C2-C3-S4-O5 -50°; C3-S4-N7-C8 -112°; S4-N7-C8-C9 147°; N7-C8-C9-F10 177°, 0.011
3: C1-C2-C3-S4 -178°; C2-C3-S4-O5 -67°; C3-S4-N7-C8 -108°; S4-N7-C8-C9 -99°; N7-C8-C9-F10 -57°, 0.066

Nc1ccc(/C=C/C=C/C=C/CCO)cc1

1: H17-N1-C2-C3 156°; C4-C5-C6-C7 177°; C6-C7-C8-C9 180°; C8-C9-C10-C11 180°; C10-C11-C12-C13 14°, 0.000
2: H17-N1-C2-C3 -156°; C4-C5-C6-C7 -179°; C6-C7-C8-C9 -179°; C8-C9-C10-C11 -179°; C10-C11-C12-C13 -113°, 0.003
3: H17-N1-C2-C3 27°; C4-C5-C6-C7 3°; C6-C7-C8-C9 180°; C8-C9-C10-C11 179°; C10-C11-C12-C13 -115°, 0.005
4: H17-N1-C2-C3 -27°; C4-C5-C6-C7 -3°; C6-C7-C8-C9 179°; C8-C9-C10-C11 179°; C10-C11-C12-C13 -124°, 0.028
5: H17-N1-C2-C3 -156°; C4-C5-C6-C7 -177°; C6-C7-C8-C9 -179°; C8-C9-C10-C11 -180°; C10-C11-C12-C13 1°, 0.041

Nc1ccc(/C=C/C=C/C=C\CCO)cc1

1: H17-N1-C2-C3 157°; C4-C5-C6-C7 -4°; C6-C7-C8-C9 180°; C8-C9-C10-C11 180°; C10-C11-C12-C13 -97°, 0.000
2: H17-N1-C2-C3 27°; C4-C5-C6-C7 -2°; C6-C7-C8-C9 -180°; C8-C9-C10-C11 -180°; C10-C11-C12-C13 -96°, 0.079
3: H17-N1-C2-C3 26°; C4-C5-C6-C7 -179°; C6-C7-C8-C9 -180°; C8-C9-C10-C11 179°; C10-C11-C12-C13 -119°, 0.084
4: H17-N1-C2-C3 157°; C4-C5-C6-C7 -4°; C6-C7-C8-C9 179°; C8-C9-C10-C11 -178°; C10-C11-C12-C13 -95°, 0.102
5: H17-N1-C2-C3 -157°; C4-C5-C6-C7 -176°; C6-C7-C8-C9 -179°; C8-C9-C10-C11 -179°; C10-C11-C12-C13 125°, 0.107